Isomers of C13H23NS3, calculated (isolated molecules, 298.15 K, ±1.1 kJ/mol)

isomer: ΔH relative to the lowest isomer listed (kJ/mol)
C1CC[C@H]2SC[C@H](NC[C@H]3CCSCS3)[C@@H]2C1: 7.5
C1CC[C@H]2SC[C@@H](NC[C@H]3CCSCS3)[C@H]2C1: 3.0
C1CC[C@H]2SC[C@H](NC[C@H]3CCSCS3)[C@H]2C1: 1.6
C1CC[C@H]2SC[C@H](NC[C@@H]3CCSCS3)[C@H]2C1: 0.0